Bonds broken and formed, computed (isolated molecules, 298.15 K, bond dissociation enthalpies in kcal/mol, machine-learned potential, ±0.5 kcal/mol)

Fc1cc(Cl)oc1Br + CCl (chloromethane) -> CBr (bromomethane) + Fc1cc(Cl)oc1Cl; broken Br-C in Fc1cc(Cl)oc1Br 87.1, C-Cl in CCl (chloromethane) 83.6; formed Br-C in CBr (bromomethane) 70.2, C-Cl in Fc1cc(Cl)oc1Cl 101.8; ΔH 170.7 - 172.0 = -1.3 kcal/mol

CC(C)c1cccc(CCN)c1 + S (hydrogen sulfide) -> NCCS + CC(C)c1ccccc1 (isopropylbenzene); broken C-C in CC(C)c1cccc(CCN)c1 103.8, S-H in S (hydrogen sulfide) 90.9; formed C-S in NCCS 75.9, C-H in CC(C)c1ccccc1 (isopropylbenzene) 112.3; ΔH 194.7 - 188.2 = 6.5 kcal/mol

C=CCC(C#N)CC + C (methane) -> CCC(C#N)CC + C=C (ethylene); broken C-C in C=CCC(C#N)CC 101.8, C-H in C (methane) 104.7; formed C-C in CCC(C#N)CC 91.5, C-H in C=C (ethylene) 110.5; ΔH 206.5 - 202.0 = 4.5 kcal/mol